**Isomers (computed, gas phase, 298.15 K)**

**C7H13ClO2 (±0.8 kJ/mol)**

| isomer | enthalpy above the lowest of these (kJ/mol) |
| --- | --- |
| O[C@H](CC1CC1)[C@@H](O)CCl | 1 |
| O[C@@H](CCl)[C@@H](O)CC1CC1 | 0 |

**C15H25N3OSSi (±1.3 kJ/mol)**

| isomer | enthalpy above the lowest of these (kJ/mol) |
| --- | --- |
| C[Si](C)(C)c1ccnnc1CC[C@@H]1[C@@H]2SCN[C@@H]2C[C@@H]1O | 0 |
| C[Si](C)(C)c1ccnnc1CC[C@@H]1[C@H]2SCN[C@@H]2C[C@H]1O | 29 |
| C[Si](C)(C)c1ccnnc1CC[C@@H]1[C@H]2SCN[C@@H]2C[C@@H]1O | 36 |
| C[Si](C)(C)c1ccnnc1CC[C@@H]1[C@@H]2SCN[C@@H]2C[C@H]1O | 5 |

**C13H14N8O2S (±1.4 kJ/mol)**

| isomer | enthalpy above the lowest of these (kJ/mol) |
| --- | --- |
| NS(=O)(=O)c1nnc(/C=N\c2ccnc(NCc3cc[nH]c3)c2)[nH]1 | 0 |
| NS(=O)(=O)c1nnc(/C=N/c2ccnc(NCc3cc[nH]c3)c2)[nH]1 | 17 |

**C13H11F3O2 (±1.2 kJ/mol)**

| isomer | enthalpy above the lowest of these (kJ/mol) |
| --- | --- |
| C=CC(=O)/C=C\[C@@H](O)c1ccc(C(F)(F)F)cc1 | 0 |
| C=CC(=O)/C=C/[C@@H](O)c1ccc(C(F)(F)F)cc1 | 3 |

**C7H6N2O2 (±2 kJ/mol)**

| isomer | enthalpy above the lowest of these (kJ/mol) |
| --- | --- |
| C=C/C=C(\C(N)=O)C(=O)C#N | 115 |
| CC#Cc1cc(=O)[nH]c(=O)[nH]1 | 50 |
| N#CCC(=O)CC(=O)CC#N | 95 |
| NC(=O)C(=O)c1ccncc1 | 0 |
| C#CCc1cc(=O)[nH]c(=O)[nH]1 | 67 |

**C9H14N2 (±0.9 kJ/mol)**

| isomer | enthalpy above the lowest of these (kJ/mol) |
| --- | --- |
| C=C(C)CN(C)/C=C/CC#N | 0 |
| C=C(C)CN(C)/C=C\CC#N | 14 |

**C16H25NO2S2 (±1.3 kJ/mol)**

| isomer | enthalpy above the lowest of these (kJ/mol) |
| --- | --- |
| C[C@@H]1CCC[C@@H]2[C@H](CC1)CC[C@H]2S(=O)(=O)c1cc(N)cs1 | 0 |
| C[C@@H]1CCC[C@@H]2[C@H](CC1)CC[C@@H]2S(=O)(=O)c1cc(N)cs1 | 21 |
| C[C@@H]1CCC[C@H]2[C@@H](CC1)CC[C@H]2S(=O)(=O)c1cc(N)cs1 | 23 |
| C[C@@H]1CCC[C@@H]2[C@@H](CC1)CC[C@@H]2S(=O)(=O)c1cc(N)cs1 | 15 |

**C14H19ClSi (±1.1 kJ/mol)**

| isomer | enthalpy above the lowest of these (kJ/mol) |
| --- | --- |
| C[Si](C)(C)/C(=C/c1ccc(Cl)cc1)C1CC1 | 0 |
| C[Si](C)(C)/C(=C\c1ccc(Cl)cc1)C1CC1 | 4 |